Conformers, calculated (isolated molecules, atoms numbered as in the SMILES, hydrogens last, ±0.004 eV)

CCCC[C@@H](C)C#N

conformer,shape,relative energy (eV)
1,C1-C2-C3-C4 178°; C2-C3-C4-C5 -180°; C3-C4-C5-C6 176°,0.000
2,C1-C2-C3-C4 -175°; C2-C3-C4-C5 -62°; C3-C4-C5-C6 -178°,0.012
3,C1-C2-C3-C4 -65°; C2-C3-C4-C5 -176°; C3-C4-C5-C6 176°,0.025
4,C1-C2-C3-C4 63°; C2-C3-C4-C5 177°; C3-C4-C5-C6 176°,0.025
5,C1-C2-C3-C4 -58°; C2-C3-C4-C5 -57°; C3-C4-C5-C6 -178°,0.028

SC/C=N/CCc1ccccc1

conformer,shape,relative energy (eV)
1,H13-S1-C2-C3 -53°; S1-C2-C3-N4 118°; C3-N4-C5-C6 115°; N4-C5-C6-C7 -60°; C5-C6-C7-C8 104°,0.000
2,H13-S1-C2-C3 62°; S1-C2-C3-N4 -117°; C3-N4-C5-C6 108°; N4-C5-C6-C7 -65°; C5-C6-C7-C8 -82°,0.043
3,H13-S1-C2-C3 -61°; S1-C2-C3-N4 113°; C3-N4-C5-C6 115°; N4-C5-C6-C7 176°; C5-C6-C7-C8 -93°,0.082
4,H13-S1-C2-C3 62°; S1-C2-C3-N4 -112°; C3-N4-C5-C6 124°; N4-C5-C6-C7 179°; C5-C6-C7-C8 95°,0.086

SC/C=N\CCc1ccccc1

conformer,shape,relative energy (eV)
1,H13-S1-C2-C3 61°; S1-C2-C3-N4 -119°; C3-N4-C5-C6 116°; N4-C5-C6-C7 -68°; C5-C6-C7-C8 96°,0.000
2,H13-S1-C2-C3 -61°; S1-C2-C3-N4 112°; C3-N4-C5-C6 -120°; N4-C5-C6-C7 67°; C5-C6-C7-C8 -91°,0.002
3,H13-S1-C2-C3 -60°; S1-C2-C3-N4 125°; C3-N4-C5-C6 97°; N4-C5-C6-C7 -68°; C5-C6-C7-C8 92°,0.047
4,H13-S1-C2-C3 -71°; S1-C2-C3-N4 -151°; C3-N4-C5-C6 102°; N4-C5-C6-C7 -72°; C5-C6-C7-C8 89°,0.086
5,H13-S1-C2-C3 56°; S1-C2-C3-N4 95°; C3-N4-C5-C6 102°; N4-C5-C6-C7 -70°; C5-C6-C7-C8 90°,0.088

COC(=O)n1nnc([Si@@](C)(CNO)CC(=O)OCO)n1

conformer,shape,relative energy (eV)
1,C1-O2-C3-O4 -6°; O2-C3-N5-N6 175°; N7-C8-Si9-C10 -152°; C8-Si9-C11-N12 54°; Si9-C11-N12-O13 61°; hydrogen bond O19-H···O16 2.28 Å,0.000
2,C1-O2-C3-O4 0°; O2-C3-N5-N6 -179°; N7-C8-Si9-C10 -160°; C8-Si9-C11-N12 -84°; Si9-C11-N12-O13 40°; hydrogen bond O19-H···O16 2.20 Å,0.115
3,C1-O2-C3-O4 -1°; O2-C3-N5-N6 -3°; N7-C8-Si9-C10 -14°; C8-Si9-C11-N12 -83°; Si9-C11-N12-O13 39°; hydrogen bond O19-H···O16 2.19 Å,0.117
4,C1-O2-C3-O4 0°; O2-C3-N5-N6 0°; N7-C8-Si9-C10 72°; C8-Si9-C11-N12 62°; Si9-C11-N12-O13 -171°; hydrogen bond O19-H···O16 2.27 Å,0.119
5,C1-O2-C3-O4 0°; O2-C3-N5-N6 -1°; N7-C8-Si9-C10 132°; C8-Si9-C11-N12 61°; Si9-C11-N12-O13 178°; hydrogen bond O19-H···O16 2.24 Å,0.194

C=C(C)CC(=O)N(C)CCO

conformer,shape,relative energy (eV)
1,C1-C2-C4-C5 133°; C2-C4-C5-O6 101°; C4-C5-N7-C8 10°; C5-N7-C9-C10 -86°; N7-C9-C10-O11 56°; hydrogen bond O11-H···O6 2.00 Å,0.000
2,C1-C2-C4-C5 130°; C2-C4-C5-O6 108°; C4-C5-N7-C8 -8°; C5-N7-C9-C10 87°; N7-C9-C10-O11 -65°; hydrogen bond O11-H···O6 1.91 Å,0.032
3,C1-C2-C4-C5 -6°; C2-C4-C5-O6 107°; C4-C5-N7-C8 -1°; C5-N7-C9-C10 85°; N7-C9-C10-O11 -72°; hydrogen bond O11-H···O6 1.88 Å,0.053
4,C1-C2-C4-C5 -115°; C2-C4-C5-O6 9°; C4-C5-N7-C8 -5°; C5-N7-C9-C10 87°; N7-C9-C10-O11 -66°; hydrogen bond O11-H···O6 1.91 Å,0.071
5,C1-C2-C4-C5 127°; C2-C4-C5-O6 97°; C4-C5-N7-C8 -8°; C5-N7-C9-C10 -84°; N7-C9-C10-O11 -59°,0.090

COC[C@@H]1CC[C@@H]1c1cccs1

conformer,shape,relative energy (eV)
1,C1-O2-C3-C4 168°; O2-C3-C4-C5 39°; C6-C7-C8-C9 -17°,0.000
2,C1-O2-C3-C4 175°; O2-C3-C4-C5 40°; C6-C7-C8-C9 140°,0.001
3,C1-O2-C3-C4 -172°; O2-C3-C4-C5 177°; C6-C7-C8-C9 173°,0.003
4,C1-O2-C3-C4 -179°; O2-C3-C4-C5 -73°; C6-C7-C8-C9 -7°,0.012
5,C1-O2-C3-C4 178°; O2-C3-C4-C5 -68°; C6-C7-C8-C9 -16°,0.039